# Conformers, calculated (isolated molecules, atoms numbered as in the SMILES, hydrogens last, ±0.4 kJ/mol)

## OC1=CCCC1

conformer	shape	ΔE (kJ/mol)
1	H7-O1-C2-C3 -1°	0.0
2	H7-O1-C2-C3 -174°	4.9

## OC1=CCC[C@H]1Cl

conformer	shape	ΔE (kJ/mol)
1	H8-O1-C2-C3 -161°	0.0
2	H8-O1-C2-C3 -3°	4.2
3	H8-O1-C2-C3 -3°	8.6